Reaction energies, calculated (gas phase, 298.15 K, from a machine-learned potential, ±0.6 kcal/mol):

| reaction | type | reaction enthalpy (kcal/mol) |
| --- | --- | --- |
| N#CCC[SiH2]C(F)F + C = C#N + CCC[SiH2]C(F)F | exchange of groups with methane | 8.9 |
| NCN1CC(Br)CC1=O + ClCl = NCN1C(=O)CC(Br)C1Cl + Cl | chlorination of a saturated carbon | -33.8 |
| CS(=O)(=O)c1cccc(N)c1N + O[N+](=O)[O-] = CS(=O)(=O)c1cc([N+](=O)[O-])cc(N)c1N + O | nitration of the aromatic ring with nitric acid | -30.5 |
| CC(=O)Nc1cnn[nH]1 + C = CC + O=CNc1cnn[nH]1 | exchange of groups with methane | 9.6 |